Conformers, calculated (gas phase, atoms numbered as in the SMILES, hydrogens last, ±0.1 kcal/mol):

**C=C[C@H](O)[C@@]12CC[C@H](Cl)[C@H]1[C@H](F)[C@H](Cl)[C@H]2NC(C)=O**

conformer	shape	relative energy (kcal/mol)
1	C1-C2-C3-O4 -2°; C2-C3-O4-H24 140°; C2-C3-C5-C6 -38°; C13-C15-N16-C17 41°; C15-N16-C17-C18 -170°; hydrogen bond O4-H···O19 1.76 Å	0.00
2	C1-C2-C3-O4 7°; C2-C3-O4-H24 50°; C2-C3-C5-C6 -49°; C13-C15-N16-C17 -158°; C15-N16-C17-C18 177°	1.17
3	C1-C2-C3-O4 -123°; C2-C3-O4-H24 48°; C2-C3-C5-C6 -49°; C13-C15-N16-C17 -162°; C15-N16-C17-C18 178°	1.44
4	C1-C2-C3-O4 -126°; C2-C3-O4-H24 -129°; C2-C3-C5-C6 -175°; C13-C15-N16-C17 177°; C15-N16-C17-C18 171°; hydrogen bond O4-H···O19 1.90 Å	2.78
5	C1-C2-C3-O4 7°; C2-C3-O4-H24 51°; C2-C3-C5-C6 -52°; C13-C15-N16-C17 -112°; C15-N16-C17-C18 -7°	3.75

**CCc1cc(F)c(OC(F)(F)F)c(Cn2cnnn2)c1**

conformer	shape	relative energy (kcal/mol)
1	C1-C2-C3-C4 -90°; C5-C7-O8-C9 -90°; C7-O8-C9-F10 178°; C7-C13-C14-N15 148°; C13-C14-N15-C16 -78°	0.00
2	C1-C2-C3-C4 89°; C5-C7-O8-C9 89°; C7-O8-C9-F10 -57°; C7-C13-C14-N15 -121°; C13-C14-N15-C16 88°	0.18
3	C1-C2-C3-C4 -84°; C5-C7-O8-C9 -69°; C7-O8-C9-F10 104°; C7-C13-C14-N15 -100°; C13-C14-N15-C16 95°	1.73
4	C1-C2-C3-C4 -84°; C5-C7-O8-C9 -67°; C7-O8-C9-F10 104°; C7-C13-C14-N15 -95°; C13-C14-N15-C16 98°	1.75
5	C1-C2-C3-C4 3°; C5-C7-O8-C9 -64°; C7-O8-C9-F10 -15°; C7-C13-C14-N15 84°; C13-C14-N15-C16 -87°	2.25

**Nc1ccc(OCO)c(F)c1**

conformer	shape	relative energy (kcal/mol)
1	H12-N1-C2-C3 26°; C4-C5-O6-C7 15°; C5-O6-C7-O8 -76°; O6-C7-O8-H18 -63°	0.00
2	H12-N1-C2-C3 26°; C4-C5-O6-C7 -88°; C5-O6-C7-O8 -63°; O6-C7-O8-H18 -57°	0.24
3	H12-N1-C2-C3 -28°; C4-C5-O6-C7 -136°; C5-O6-C7-O8 -105°; O6-C7-O8-H18 71°	0.59
4	H12-N1-C2-C3 -155°; C4-C5-O6-C7 -6°; C5-O6-C7-O8 -74°; O6-C7-O8-H18 68°	2.05
5	H12-N1-C2-C3 -26°; C4-C5-O6-C7 -8°; C5-O6-C7-O8 -178°; O6-C7-O8-H18 61°	2.43

19
Nc1ccc(OCO)c(F)c1 conformer 1, 0.00 kcal/mol
N -1.83 1.96 -2.21
C -1.10 1.27 -1.23
C -0.83 -0.09 -1.35
C -0.05 -0.76 -0.41
C 0.50 -0.07 0.66
O 1.30 -0.61 1.63
C 1.84 -1.88 1.37
O 0.91 -2.91 1.51
C 0.22 1.29 0.77
F 0.74 1.97 1.80
C -0.56 1.96 -0.14
H -2.46 1.37 -2.72
H -2.32 2.77 -1.86
H -1.25 -0.64 -2.18
H 0.10 -1.82 -0.51
H 2.21 -1.93 0.35
H 2.66 -1.97 2.09
H 0.63 -2.93 2.43
H -0.72 3.02 -0.01

19
Nc1ccc(OCO)c(F)c1 conformer 2, 0.24 kcal/mol
N 1.95 1.53 2.35
C 1.22 0.98 1.29
C 0.33 1.76 0.55
C -0.33 1.22 -0.54
C -0.13 -0.10 -0.92
O -0.75 -0.63 -2.02
C -2.03 -1.18 -1.76
O -1.99 -2.25 -0.88
C 0.76 -0.86 -0.18
F 0.99 -2.13 -0.53
C 1.44 -0.35 0.91
H 1.50 2.32 2.78
H 2.25 0.86 3.04
H 0.17 2.79 0.83
H -1.02 1.82 -1.12
H -2.42 -1.45 -2.74
H -2.67 -0.43 -1.28
H -1.40 -2.92 -1.25
H 2.13 -0.98 1.45

19
Nc1ccc(OCO)c(F)c1 conformer 3, 0.59 kcal/mol
N 0.80 2.25 2.49
C 0.42 1.48 1.38
C -0.71 1.80 0.64
C -1.12 0.99 -0.41
C -0.42 -0.16 -0.76
O -0.84 -0.88 -1.84
C -0.88 -2.30 -1.71
O 0.15 -2.93 -2.39
C 0.72 -0.45 -0.01
F 1.46 -1.54 -0.32
C 1.14 0.33 1.05
H 0.50 3.21 2.43
H 1.77 2.18 2.73
H -1.28 2.68 0.89
H -2.00 1.24 -0.99
H -1.80 -2.61 -2.20
H -0.90 -2.55 -0.65
H 0.96 -2.75 -1.91
H 2.03 0.03 1.59

19
Nc1ccc(OCO)c(F)c1 conformer 4, 2.05 kcal/mol
N -0.62 -3.35 -0.13
C -0.48 -1.97 0.04
C -0.05 -1.15 -1.00
C 0.15 0.21 -0.81
C -0.06 0.80 0.43
O 0.10 2.12 0.74
C 0.63 2.95 -0.26
O 2.00 2.77 -0.46
C -0.48 -0.03 1.47
F -0.70 0.50 2.67
C -0.69 -1.38 1.30
H -1.28 -3.77 0.51
H -0.81 -3.62 -1.07
H 0.12 -1.58 -1.98
H 0.46 0.81 -1.66
H 0.06 2.81 -1.19
H 0.50 3.96 0.10
H 2.15 1.90 -0.84
H -1.01 -1.97 2.14

**CSNC(=O)Nc1ccc(Cl)cc1**

conformer	shape	relative energy (kcal/mol)
1	C1-S2-N3-C4 82°; S2-N3-C4-O5 -172°; N3-C4-N6-C7 177°; C4-N6-C7-C8 -178°	0.00
2	C1-S2-N3-C4 -70°; S2-N3-C4-O5 1°; N3-C4-N6-C7 -176°; C4-N6-C7-C8 -172°	4.16
3	C1-S2-N3-C4 -70°; S2-N3-C4-O5 0°; N3-C4-N6-C7 -175°; C4-N6-C7-C8 179°	4.16
4	C1-S2-N3-C4 69°; S2-N3-C4-O5 -1°; N3-C4-N6-C7 -5°; C4-N6-C7-C8 136°	4.76

**CO[C@]1(COc2ccc(SC)cc2[C@H](Br)CCl)CC[C@H](O)[C@@H](F)C1**

conformer	shape	relative energy (kcal/mol)
1	C1-O2-C3-C4 52°; O2-C3-C4-O5 51°; C3-C4-O5-C6 -177°; C4-O5-C6-C7 -7°; C8-C9-S10-C11 -102°; O2 on C3 axial; C4 on C3 equatorial; O21 on C20 equatorial; F23 on C22 equatorial	0.00
2	C1-O2-C3-C4 -77°; O2-C3-C4-O5 180°; C3-C4-O5-C6 179°; C4-O5-C6-C7 -4°; C8-C9-S10-C11 109°; O2 on C3 axial; C4 on C3 equatorial; O21 on C20 equatorial; F23 on C22 equatorial	1.38
3	C1-O2-C3-C4 52°; O2-C3-C4-O5 54°; C3-C4-O5-C6 -176°; C4-O5-C6-C7 -8°; C8-C9-S10-C11 -178°; O2 on C3 axial; C4 on C3 equatorial; O21 on C20 equatorial; F23 on C22 equatorial	3.98
4	C1-O2-C3-C4 76°; O2-C3-C4-O5 79°; C3-C4-O5-C6 -95°; C4-O5-C6-C7 5°; C8-C9-S10-C11 111°; O2 on C3 axial; C4 on C3 equatorial; O21 on C20 equatorial; F23 on C22 equatorial	4.72
5	C1-O2-C3-C4 -53°; O2-C3-C4-O5 -44°; C3-C4-O5-C6 -90°; C4-O5-C6-C7 -58°; C8-C9-S10-C11 127°; O2 on C3 axial; C4 on C3 equatorial; O21 on C20 equatorial; F23 on C22 equatorial	5.02

**O=[N+]([O-])CCCCCO**

conformer	shape	relative energy (kcal/mol)
1	O1-N2-C4-C5 69°; N2-C4-C5-C6 57°; C4-C5-C6-C7 56°; C5-C6-C7-C8 61°; C6-C7-C8-O9 -74°	0.00
2	O1-N2-C4-C5 -69°; N2-C4-C5-C6 -57°; C4-C5-C6-C7 -59°; C5-C6-C7-C8 -174°; C6-C7-C8-O9 64°	0.12
3	O1-N2-C4-C5 -58°; N2-C4-C5-C6 -62°; C4-C5-C6-C7 176°; C5-C6-C7-C8 58°; C6-C7-C8-O9 52°	0.58
4	O1-N2-C4-C5 -90°; N2-C4-C5-C6 -179°; C4-C5-C6-C7 -179°; C5-C6-C7-C8 -179°; C6-C7-C8-O9 -61°	0.58
5	O1-N2-C4-C5 -109°; N2-C4-C5-C6 57°; C4-C5-C6-C7 59°; C5-C6-C7-C8 175°; C6-C7-C8-O9 -179°	0.70